**Bonds broken and formed, calculated (isolated molecules, 298.15 K, bond dissociation enthalpies in kJ/mol, ±2 kJ/mol)**

COC(O)CC(N)=O + F → NC(=O)CF + COCO: ΔH 84.9 kJ/mol
  broken: C-C in COC(O)CC(N)=O 372.3, F-H in F 570.3
  formed: C-F in NC(=O)CF 455.2, C-H in COCO 402.5

COC(O)CCCl + ClCl → OC(CCCl)OCCl + Cl: ΔH -134.3 kJ/mol
  broken: C-H in COC(O)CCCl 407.0, Cl-Cl in ClCl 242.0
  formed: C-Cl in OC(CCCl)OCCl 352.2, H-Cl in Cl 431.1